Calculated conformers (isolated molecules, atoms numbered as in the SMILES, hydrogens last, from a machine-learned potential, ±0.4 kJ/mol)

CC(=O)[C@@]1(O)CN[C@@]2(C)OC[C@]21C(=O)O[C@H]1CCCc2ncoc21

conformer: shape | energy above the lowest (kJ/mol)
1: C1-C2-C4-O5 28°; C2-C4-O5-H28 -104°; C11-C12-C13-O14 -170°; C12-C13-O15-C16 178°; C13-O15-C16-C17 155°; hydrogen bond O5-H···O14 1.80 Å | 0.00
2: C1-C2-C4-O5 12°; C2-C4-O5-H28 171°; C11-C12-C13-O14 -124°; C12-C13-O15-C16 -180°; C13-O15-C16-C17 80° | 0.10
3: C1-C2-C4-O5 -61°; C2-C4-O5-H28 -81°; C11-C12-C13-O14 155°; C12-C13-O15-C16 -179°; C13-O15-C16-C17 82°; hydrogen bond O5-H···O14 1.82 Å | 1.25
4: C1-C2-C4-O5 -65°; C2-C4-O5-H28 -88°; C11-C12-C13-O14 161°; C12-C13-O15-C16 -179°; C13-O15-C16-C17 87°; hydrogen bond O5-H···O14 1.81 Å | 1.55
5: C1-C2-C4-O5 -162°; C2-C4-O5-H28 -14°; C11-C12-C13-O14 26°; C12-C13-O15-C16 -176°; C13-O15-C16-C17 82°; hydrogen bond O5-H···O3 1.90 Å | 11.05

CSC[C@@H](Cl)C(F)F

1: C1-S2-C3-C4 -77°; S2-C3-C4-Cl5 170°; C3-C4-C6-F7 -62° | 0.00
2: C1-S2-C3-C4 94°; S2-C3-C4-Cl5 -68°; C3-C4-C6-F7 171° | 0.57
3: C1-S2-C3-C4 -94°; S2-C3-C4-Cl5 71°; C3-C4-C6-F7 66° | 1.20
4: C1-S2-C3-C4 73°; S2-C3-C4-Cl5 68°; C3-C4-C6-F7 66° | 1.62
5: C1-S2-C3-C4 -103°; S2-C3-C4-Cl5 -65°; C3-C4-C6-F7 172° | 2.70

O=C(CS)Nc1cccc(C(=O)O)c1

1: O1-C2-C3-S4 -164°; C2-C3-S4-H17 72°; O1-C2-N5-C6 -1°; C2-N5-C6-C7 0°; C9-C10-C11-O12 179° | 0.00
2: O1-C2-C3-S4 164°; C2-C3-S4-H17 -71°; O1-C2-N5-C6 0°; C2-N5-C6-C7 1°; C9-C10-C11-O12 1° | 1.05
3: O1-C2-C3-S4 -163°; C2-C3-S4-H17 70°; O1-C2-N5-C6 0°; C2-N5-C6-C7 -179°; C9-C10-C11-O12 -178° | 5.02

[N-]=[N+]=NCCC1CCC1

1: N2-N3-C4-C5 -62°; N3-C4-C5-C6 -61°; C4-C5-C6-C7 -65° | 0.00
2: N2-N3-C4-C5 178°; N3-C4-C5-C6 -65°; C4-C5-C6-C7 -68° | 0.49
3: N2-N3-C4-C5 68°; N3-C4-C5-C6 178°; C4-C5-C6-C7 -172° | 0.84
4: N2-N3-C4-C5 -180°; N3-C4-C5-C6 -179°; C4-C5-C6-C7 173° | 1.83
5: N2-N3-C4-C5 -177°; N3-C4-C5-C6 66°; C4-C5-C6-C7 -74° | 2.95

CC(C)[C@@H]1CCC[C@@H]1C

conformer: shape; energy above the lowest (kJ/mol)
1: C1-C2-C4-C5 -59°; 0.00
2: C1-C2-C4-C5 56°; 11.17
3: C1-C2-C4-C5 -86°; 14.28
4: C1-C2-C4-C5 65°; 20.55

CC(C)[C@@H]1CCC[C@H]1C

1: C1-C2-C4-C5 -178°; 0.00
2: C1-C2-C4-C5 67°; 2.37
3: C1-C2-C4-C5 54°; 4.65
4: C1-C2-C4-C5 -47°; 8.51